A relaxed molecule: computed positions (Å); atoms in the order of the SMILES, hydrogens last

atom x y z
N1 0.430 -0.216 -3.283
C2 -0.225 0.186 -2.417
C3 -1.010 0.664 -1.281
C4 -0.428 0.139 0.044
N5 0.927 0.576 0.235
Si6 1.566 0.883 1.807
C7 -0.570 -1.380 0.112
O8 0.335 -2.153 0.247
O9 -1.860 -1.754 -0.006
H10 -0.973 1.751 -1.264
H11 -2.044 0.344 -1.403
H12 -1.054 0.547 0.841
H13 1.555 0.138 -0.426
H14 1.602 -0.294 2.702
H15 2.932 1.398 1.624
H16 0.689 1.891 2.436
H17 -1.874 -2.719 0.033

Bonds of each atom but hydrogen, with their lengths:
N1: C2 1.158
C2: N1 1.158, C3 1.461
C3: C2 1.461, C4 1.539, H10 1.088, H11 1.089
C4: C3 1.539, N5 1.436, C7 1.527, H12 1.092
N5: C4 1.436, Si6 1.724, H13 1.012
Si6: N5 1.724, H14 1.479, H15 1.471, H16 1.477
C7: C4 1.527, O8 1.198, O9 1.348
O8: C7 1.198
O9: C7 1.348, H17 0.966

Double bond: C7=O8
Triple bond: N1#C2

SMILES: N#CC[C@H](N[SiH3])C(=O)O